## Enthalpies of isomers, calculated (gas phase, 298.15 K)

### C9H9NO4S (±0.2 kcal/mol)

| isomer | ΔH relative to the lowest isomer listed (kcal/mol) |
| --- | --- |
| C[S@@](=O)[C@@H]1C(=O)NC(=O)[C@H]1c1ccco1 | 0.2 |
| C[S@@](=O)[C@H]1C(=O)NC(=O)[C@@H]1c1ccco1 | 0.0 |
| C[S@@](=O)[C@H]1C(=O)NC(=O)[C@H]1c1ccco1 | 2.6 |
| C[S@@](=O)[C@@H]1C(=O)NC(=O)[C@@H]1c1ccco1 | 0.8 |

### C16H17FN2O3 (±0.3 kcal/mol)

| isomer | ΔH relative to the lowest isomer listed (kcal/mol) |
| --- | --- |
| C=C[C@@H]1Cc2nc(O[C@@]3(C)Cc4conc4C[C@H]3F)oc2C1 | 0.6 |
| C=C[C@@H]1Cc2nc(O[C@]3(C)Cc4conc4C[C@@H]3F)oc2C1 | 0.6 |
| C=C[C@@H]1Cc2nc(O[C@]3(C)Cc4conc4C[C@H]3F)oc2C1 | 0.0 |
| C=C[C@@H]1Cc2nc(O[C@@]3(C)Cc4conc4C[C@@H]3F)oc2C1 | 0.9 |

### C10H16N2 (±0.5 kcal/mol)

| isomer | ΔH relative to the lowest isomer listed (kcal/mol) |
| --- | --- |
| CC(C)(C)c1cccnc1CN | 4.8 |
| CC(C)c1ccncc1N(C)C | 13.2 |
| CC(C)(C)c1nc(C2CC2)c[nH]1 | 11.4 |
| CC(C)c1cccc(NCN)c1 | 0.0 |
| NCC[C@@H](N)Cc1ccccc1 | 2.4 |